# Vibrations, calculated (isolated molecules, harmonic)

## C=CCN(C)C(=O)Cc1ccco1, C10H13NO2

Frequencies (harmonic, cm-1): 52, 55, 57, 62, 82, 95, 132, 186, 239, 292, 339, 356, 400, 451, 466, 564, 608, 610, 649, 698, 745, 784, 806, 837, 883, 899, 927, 932, 946, 960, 961, 1013, 1025, 1031, 1099, 1114, 1134, 1156, 1176, 1202, 1246, 1274, 1287, 1304, 1321, 1332, 1369, 1428, 1441, 1459, 1470, 1481, 1498, 1502, 1530, 1542, 1634, 1692, 1718, 3038, 3048, 3081, 3110, 3131, 3138, 3141, 3157, 3168, 3236, 3258, 3269, 3294
Zero-point energy: 5.866 eV
Entropy at 298.15 K (vibrations below 60 cm^-1 counted as 60): 484.4 J/(mol K)
Rotational constants (GHz): 1.056, 0.705, 0.501

## CC#CCC(=O)N(C)COc1ccccc1, C13H15NO2

Frequencies (harmonic, cm-1): 33, 42, 49, 63, 73, 92, 120, 150, 188, 193, 208, 247, 272, 334, 360, 372, 399, 422, 432, 460, 515, 528, 581, 611, 627, 689, 708, 769, 786, 797, 811, 849, 920, 956, 986, 999, 1002, 1015, 1042, 1057, 1060, 1064, 1085, 1109, 1149, 1161, 1168, 1170, 1200, 1225, 1245, 1281, 1309, 1319, 1340, 1364, 1418, 1420, 1443, 1470, 1489, 1490, 1492, 1493, 1500, 1522, 1532, 1537, 1638, 1649, 1728, 2320, 3043, 3050, 3062, 3082, 3115, 3118, 3123, 3126, 3150, 3170, 3181, 3190, 3200, 3207, 3211
Zero-point energy: 6.954 eV
Entropy at 298.15 K (vibrations below 60 cm^-1 counted as 60): 535.9 J/(mol K)
Rotational constants (GHz): 0.679, 0.491, 0.373

## CC#CCC(=O)N(C)Cc1ccco1, C11H13NO2

Frequencies (harmonic, cm-1): 12, 24, 25, 48, 62, 86, 121, 148, 196, 217, 245, 258, 337, 362, 374, 420, 439, 492, 582, 612, 645, 674, 742, 756, 778, 817, 838, 885, 898, 912, 954, 964, 1014, 1033, 1057, 1058, 1102, 1139, 1154, 1169, 1176, 1193, 1243, 1247, 1275, 1315, 1340, 1384, 1420, 1426, 1448, 1463, 1473, 1492, 1492, 1493, 1498, 1533, 1544, 1641, 1722, 2321, 3038, 3049, 3057, 3076, 3103, 3122, 3124, 3125, 3155, 3170, 3260, 3272, 3290
Zero-point energy: 5.991 eV
Entropy at 298.15 K (vibrations below 60 cm^-1 counted as 60): 514.7 J/(mol K)
Rotational constants (GHz): 0.860, 0.503, 0.402